**Bonds broken and formed (calculated, isolated molecules, 298.15 K, bond dissociation enthalpies in kJ/mol, from a machine-learned potential, ±2 kJ/mol)**

NCc1cc(C(=O)O)[nH]n1 + N (ammonia) -> NCc1cc(N)[nH]n1 + O=CO (formic acid); broken C-C in NCc1cc(C(=O)O)[nH]n1 475.4, N-H in N (ammonia) 448.6; formed C-N in NCc1cc(N)[nH]n1 452.6, C-H in O=CO (formic acid) 411.6; ΔH 924.0 - 864.2 = 59.8 kJ/mol

C=Cc1ccc(C(N)=O)o1 + [H][H] (hydrogen) -> C=C (ethylene) + NC(=O)c1ccco1 (2-carbamoylfuran); broken C-C in C=Cc1ccc(C(N)=O)o1 528.1, H-H in [H][H] (hydrogen) 435.4; formed C-H in C=C (ethylene) 462.1, C-H in NC(=O)c1ccco1 (2-carbamoylfuran) 501.2; ΔH 963.5 - 963.3 = 0.2 kJ/mol

COC(C)(C)c1ccncn1 + OO (hydrogen peroxide) -> COC(C)(O)c1ccncn1 + CO (methanol); broken C-C in COC(C)(C)c1ccncn1 308.1, O-O in OO (hydrogen peroxide) 209.5; formed C-O in COC(C)(O)c1ccncn1 368.5, C-O in CO (methanol) 384.1; ΔH 517.6 - 752.6 = -235.0 kJ/mol

FC(F)(F)Oc1ccccn1 (2-trifluoromethoxypyridine) + N (ammonia) -> Nc1cccnc1OC(F)(F)F + [H][H] (hydrogen); broken C-H in FC(F)(F)Oc1ccccn1 (2-trifluoromethoxypyridine) 482.2, N-H in N (ammonia) 448.6; formed C-N in Nc1cccnc1OC(F)(F)F 448.0, H-H in [H][H] (hydrogen) 435.4; ΔH 930.8 - 883.4 = 47.4 kJ/mol